# Geometry (computed, gas phase, Å, at the energy minimum)

30
C11H12N4O3
H 0.48 -1.55 -1.81
O 0.37 3.66 -0.00
H -0.06 0.03 -3.62
C 0.16 -0.97 2.57
C 0.07 -3.00 3.44
C 0.36 2.49 0.18
N -0.21 0.28 2.08
H -0.18 2.48 -2.53
C -0.85 -0.24 -2.92
C -0.38 1.46 -0.65
H -1.42 -1.04 -3.38
H -2.13 1.37 -3.60
H -1.18 1.08 -0.01
N -0.62 -1.92 3.05
H 3.24 -2.39 2.89
N 0.51 0.33 -0.91
O 1.16 1.99 1.22
O 2.04 0.06 1.93
H -2.60 0.67 -2.06
H -0.98 -1.10 -0.94
N 1.39 -3.21 3.41
H -1.64 2.90 -1.65
H 1.28 0.64 -1.49
C -0.98 2.07 -1.91
H -0.52 -3.82 3.84
C 0.92 0.78 1.72
C 2.17 -2.23 2.92
C -1.74 0.98 -2.66
C 1.55 -1.09 2.48
C -0.21 -0.73 -1.62

Structure: O=C(Oc1nc2ncncc2o1)[C@H]1CCCCN1

40
C15H17N3O3S2
H -1.54 -0.12 2.51
H 0.07 0.56 -2.35
H -0.32 5.04 0.17
S 1.40 4.10 1.45
C -0.43 -3.46 -0.48
C 0.43 4.29 -0.06
H 3.07 2.48 1.80
C 2.49 0.39 -0.10
H -2.22 -5.28 1.37
C -0.93 -5.52 -0.31
C 2.48 2.75 0.93
C 0.91 -1.58 -0.18
C 1.68 1.58 0.40
O 1.04 -1.81 0.98
H 1.92 -0.81 -1.86
H 3.17 3.12 0.16
H 1.00 1.24 1.19
H -1.00 -6.59 -0.46
S -3.18 -1.35 -0.45
C -1.29 -3.55 0.58
C 0.33 0.58 -1.29
O -1.80 -2.68 1.48
C -2.23 -1.49 0.99
H 1.53 2.34 -1.58
H 2.91 -0.21 0.70
N -1.61 -4.88 0.68
N -2.72 0.76 0.96
C -3.32 0.34 -0.12
H -0.80 3.20 -1.44
N -0.22 -4.69 -1.03
C -2.09 -0.28 1.60
H 1.07 4.70 -0.84
H -0.91 2.62 0.22
H -0.58 0.33 -0.73
H 3.30 0.74 -0.74
C 1.48 -0.41 -0.95
C 0.84 1.94 -0.82
C -0.22 2.99 -0.54
H -3.86 0.98 -0.80
O 0.16 -2.36 -1.02

Structure: O=C(Oc1nc[nH]c1Oc1cncs1)[C@H]1C[C@H]2CCSC[C@@H]2C1

40
C15H17N3O3S2
N -2.51 0.58 -1.14
S -2.74 0.77 1.41
N -2.55 -4.18 1.33
C 0.40 3.81 -0.77
H -2.04 -6.20 0.87
H -2.22 -1.53 -1.31
O -2.47 -1.85 1.55
H 0.15 4.66 -1.41
H 0.15 1.27 0.09
H 0.17 -0.42 -1.72
C -2.50 -0.78 0.71
H 3.01 1.76 -0.78
H -2.84 2.49 -0.33
N -0.72 -4.68 0.20
C -0.80 -3.33 0.36
H 3.23 2.88 1.44
H 3.60 -0.03 0.69
H 2.42 -1.58 -0.67
C 0.92 1.37 -0.69
O 0.36 -1.33 1.68
C 2.54 0.20 0.64
H -0.42 2.32 -2.08
H 1.29 2.67 -2.36
C -1.93 -2.99 1.06
H -0.39 3.71 -0.03
C 1.77 -0.82 -0.23
H 2.14 0.17 1.66
C 2.26 2.74 0.96
O 0.16 -2.54 -0.21
C 0.53 2.53 -1.59
H 1.79 0.11 -2.19
C 0.72 -1.56 0.56
H -3.40 -4.27 1.85
H 1.51 2.59 1.74
C -2.71 1.43 -0.18
C -2.39 -0.69 -0.64
S 1.93 4.29 0.08
C 2.27 1.57 0.00
C 1.10 0.02 -1.35
C -1.78 -5.16 0.80

Structure: O=C(Oc1nc[nH]c1Oc1cncs1)[C@H]1C[C@@H]2CCSC[C@H]2C1

40
C15H17N3O3S2
C 0.37 -1.89 4.86
H 0.61 -0.77 -1.34
C 0.38 -0.52 3.24
C -0.03 1.27 -1.03
H 2.84 1.27 -1.58
C -2.86 -1.08 -0.89
S -3.42 -0.20 0.49
H 1.24 2.92 -0.40
H 2.78 1.56 0.85
N -1.83 -1.84 -0.68
H 0.22 2.30 0.90
C 2.31 0.50 -1.02
S -1.58 1.37 -3.33
H -0.54 -2.32 0.96
H 0.16 2.82 -2.52
H -0.44 -0.10 -4.81
O -2.07 -0.62 2.73
H 0.66 -2.51 5.69
H -0.86 -0.93 -3.31
H -1.71 -2.33 4.74
N 1.17 -1.10 4.18
C 1.95 1.05 0.36
C 0.80 2.01 0.03
C 0.94 0.22 -1.66
O 0.84 0.42 2.36
H 2.93 -0.39 -0.97
H -3.34 -0.96 -1.84
C -0.45 -0.01 -3.73
C -1.41 -1.77 0.63
H 1.60 -0.58 -3.54
C -2.16 -0.94 1.40
H 1.35 1.16 -3.56
H -0.85 0.75 -0.54
C -0.91 -0.95 3.35
C 0.95 0.22 -3.18
O 1.71 -1.24 1.11
C -0.62 2.22 -2.06
H -1.32 2.91 -1.58
N -0.91 -1.85 4.39
C 1.52 -0.07 1.28

Structure: O=C(Oc1nc[nH]c1Oc1cncs1)[C@H]1C[C@@H]2CCSC[C@@H]2C1

40
C15H17N3O3S2
C -1.08 -1.72 -0.11
H -3.23 1.26 2.38
C -1.88 1.11 0.70
H 1.41 3.41 0.50
C 3.29 0.37 -1.39
C 2.33 1.45 0.42
H -1.59 1.85 2.71
H -0.80 0.95 0.55
H -2.10 2.10 0.30
C 4.59 -1.00 -2.51
C -1.00 -1.00 -1.48
C 0.32 -0.32 -1.71
H -1.90 0.94 -1.95
H -2.98 -0.44 -2.16
O 1.35 -1.18 -1.45
H -2.43 -2.59 2.20
C -2.47 -1.36 0.41
C 1.46 1.01 2.61
S 2.40 0.10 1.49
H -0.32 -1.35 0.57
C 2.62 -0.77 -1.74
H 5.29 0.90 -1.83
C 1.61 2.47 0.98
O 0.50 0.81 -2.09
N 1.12 2.20 2.23
C -2.68 0.07 -0.09
N 3.44 -1.62 -2.42
H -1.07 -1.74 -2.29
H -3.21 -1.99 -0.10
H -3.74 0.35 -0.04
O 2.99 1.53 -0.77
C -2.19 -0.02 -1.53
H 1.17 0.56 3.55
N 4.55 0.22 -1.90
C -2.69 -1.57 1.91
H 5.47 -1.37 -3.01
H -3.74 -1.42 2.15
C -2.17 1.09 2.19
H -0.93 -2.80 -0.21
S -1.69 -0.48 2.95

Structure: O=C(Oc1nc[nH]c1Oc1cncs1)[C@@H]1C[C@@H]2CCSC[C@@H]2C1

23
C9H5F3N4O2
O 0.12 1.94 0.37
N -3.94 1.84 -0.12
C 3.40 -0.70 1.04
C 0.06 0.76 0.22
C 2.29 0.12 1.03
C 1.43 -1.19 -0.77
N -2.74 1.09 1.54
C -3.83 1.76 1.21
H -4.64 2.27 -0.68
C 0.42 -1.49 -1.88
N 2.49 -1.98 -0.77
F 1.01 -2.09 -2.91
F -0.13 -0.36 -2.34
F -0.56 -2.29 -1.45
N -2.90 1.21 -0.72
C 1.25 -0.13 0.13
H -4.54 2.19 1.89
H 2.19 0.96 1.71
O -1.09 0.05 0.20
C -2.23 0.79 0.33
H 4.21 -0.54 1.73
C 3.44 -1.75 0.13
H 4.28 -2.44 0.12

Structure: O=C(Oc1nc[nH]n1)c1cccnc1C(F)(F)F